Conformers of CCO/N=C/N(C(=O)c1cnno1)[C@@]1(Cl)CC[C@@H](C(F)F)CC1, computed (gas phase, atoms numbered as in the SMILES, hydrogens last, ±0.4 kJ/mol):

| conformer | shape | energy above the lowest (kJ/mol) |
| --- | --- | --- |
| 1 | C1-C2-O3-N4 -71°; C2-O3-N4-C5 174°; N4-C5-N6-C7 41°; C5-N6-C7-O8 -149°; N6-C7-C9-C10 -161° | 0.00 |
| 2 | C1-C2-O3-N4 179°; C2-O3-N4-C5 -180°; N4-C5-N6-C7 -38°; C5-N6-C7-O8 145°; N6-C7-C9-C10 163° | 5.74 |
| 3 | C1-C2-O3-N4 71°; C2-O3-N4-C5 -178°; N4-C5-N6-C7 43°; C5-N6-C7-O8 -152°; N6-C7-C9-C10 -159° | 9.61 |
| 4 | C1-C2-O3-N4 179°; C2-O3-N4-C5 176°; N4-C5-N6-C7 38°; C5-N6-C7-O8 -146°; N6-C7-C9-C10 -164° | 9.91 |
| 5 | C1-C2-O3-N4 178°; C2-O3-N4-C5 177°; N4-C5-N6-C7 -156°; C5-N6-C7-O8 -150°; N6-C7-C9-C10 33°; N6 on C14 equatorial; Cl15 on C14 axial; C19 on C18 axial | 17.30 |